Computed enthalpies of homolysis of CCN=CCS(C)(=O)=O (isolated molecules, 298.15 K, ±0.5 kcal/mol)

| bond | radicals formed | enthalpy of homolysis (kcal/mol) |
| --- | --- | --- |
| C-H | [CH2]S(=O)(=O)CC=NCC + hydrogen atom, [H] | 104.4 |
| C-H | [CH2]CN=CCS(C)(=O)=O + hydrogen atom, [H] | 102.4 |
| C-H | CCN=[C]CS(C)(=O)=O + hydrogen atom, [H] | 98.5 |
| C-C | [CH]=NCC + [CH2]S(C)(=O)=O | 93.3 |
| C-H | CCN=C[CH]S(C)(=O)=O + hydrogen atom, [H] | 92.9 |
| C-H | C[CH]N=CCS(C)(=O)=O + hydrogen atom, [H] | 84.7 |
| C-C | methyl radical, [CH3] + [CH2]N=CCS(C)(=O)=O | 78.1 |
| C-N | ethyl radical, [CH2]C + CS(=O)(=O)CC=[N] | 77.3 |
| C-S | CCN=CC[S](=O)=O + methyl radical, [CH3] | 73.3 |
| C-S | [CH2]C=NCC + C[S](=O)=O | 61.3 |